Geometry (computed, isolated molecules, Å, at the energy minimum)

C[C@H]1[C@@H](C(=O)Nc2cocn2)C[C@]2(B(O)O)SCC[C@H]12, C12H17BN2O4S

Rotational constants (GHz): 0.756, 0.146, 0.138

37
C12H17BN2O4S
C -0.52 -1.23 -1.48
C -0.21 0.16 -0.94
C -0.05 0.19 0.59
C -1.12 -0.60 1.32
O -0.93 -1.70 1.81
N -2.34 0.00 1.35
C -3.47 -0.58 1.91
C -3.64 -1.77 2.54
O -4.97 -1.83 2.89
C -5.50 -0.68 2.44
N -4.67 0.11 1.85
C 1.36 -0.34 0.81
C 2.19 0.30 -0.31
B 3.32 -0.67 -0.87
O 2.92 -1.87 -1.38
O 4.64 -0.35 -0.88
S 2.93 1.88 0.28
C 2.55 2.72 -1.28
C 1.16 2.22 -1.62
C 1.15 0.69 -1.43
H -0.59 -1.20 -2.57
H 0.27 -1.94 -1.22
H -1.46 -1.61 -1.09
H -1.01 0.84 -1.26
H -0.10 1.23 0.93
H -2.48 0.91 0.94
H -3.01 -2.59 2.80
H -6.55 -0.53 2.61
H 1.35 -1.43 0.72
H 1.75 -0.11 1.80
H 3.66 -2.39 -1.69
H 4.77 0.52 -0.47
H 2.59 3.80 -1.11
H 3.28 2.45 -2.04
H 0.87 2.49 -2.64
H 0.45 2.68 -0.93
H 1.42 0.21 -2.37

C[C@H]1[C@H](C(=O)Nc2csc(O)c2Br)CO[C@]1(O)N(C)C, C12H17BrN2O4S

Rotational constants (GHz): 0.430, 0.178, 0.138

37
C12H17BrN2O4S
C 2.81 1.48 1.50
C 1.60 0.82 0.85
C 1.36 1.38 -0.57
C -0.07 1.84 -0.82
O -0.32 2.99 -1.09
N -1.02 0.86 -0.70
C -2.38 1.07 -0.89
C -3.03 2.26 -1.07
S -4.73 2.05 -1.27
C -4.59 0.35 -1.12
O -5.70 -0.42 -1.21
C -3.30 -0.03 -0.93
Br -2.83 -1.84 -0.78
C 1.82 0.23 -1.50
O 2.48 -0.71 -0.66
C 1.84 -0.68 0.59
O 2.68 -1.32 1.50
N 0.58 -1.40 0.52
C -0.04 -1.56 1.83
C 0.74 -2.72 -0.10
H 2.64 2.55 1.59
H 3.71 1.34 0.90
H 2.99 1.08 2.50
H 0.73 0.97 1.48
H 1.97 2.26 -0.73
H -0.70 -0.07 -0.41
H -2.59 3.24 -1.10
H -5.42 -1.34 -1.13
H 0.98 -0.24 -2.00
H 2.54 0.56 -2.25
H 3.58 -1.02 1.33
H 0.54 -2.22 2.48
H -0.15 -0.60 2.33
H -1.03 -1.99 1.70
H 1.42 -3.36 0.48
H -0.23 -3.20 -0.14
H 1.13 -2.62 -1.11

C[C@H]1[C@H](C(=O)Nc2csc(O)c2Br)CO[C@@]1(O)N(C)C, C12H17BrN2O4S

Rotational constants (GHz): 0.569, 0.104, 0.093

37
C12H17BrN2O4S
C 1.45 -0.71 2.14
C 0.78 -0.75 0.78
C 0.50 0.70 0.28
C -0.86 0.81 -0.35
O -1.23 0.05 -1.24
N -1.65 1.82 0.11
C -2.94 2.12 -0.32
C -3.67 1.48 -1.28
S -5.23 2.19 -1.47
C -4.91 3.36 -0.25
O -5.86 4.27 0.06
C -3.66 3.20 0.27
Br -3.00 4.32 1.62
C 1.63 0.94 -0.76
O 2.51 -0.15 -0.63
C 1.71 -1.28 -0.34
O 0.98 -1.67 -1.47
N 2.59 -2.33 0.08
C 3.63 -2.62 -0.90
C 1.85 -3.55 0.39
H 2.39 -0.17 2.08
H 0.80 -0.22 2.86
H 1.67 -1.71 2.50
H -0.14 -1.33 0.81
H 0.59 1.39 1.12
H -1.28 2.40 0.85
H -3.38 0.64 -1.87
H -5.51 4.83 0.76
H 2.19 1.85 -0.56
H 1.21 0.98 -1.77
H 0.15 -1.17 -1.52
H 4.29 -3.37 -0.48
H 4.20 -1.72 -1.10
H 3.21 -2.99 -1.85
H 1.40 -4.00 -0.50
H 2.54 -4.26 0.84
H 1.06 -3.35 1.11